# Geometry and vibrations (computed, isolated molecules, Å, at the energy minimum)

## O[C@@H](c1cccc2n[nH]nc12)[C@@H]1CO[C@H]2NCC[C@H]12, C13H16N4O2

35
O[C@@H](c1cccc2n[nH]nc12)[C@@H]1CO[C@H]2NCC[C@H]12
C -2.032 1.270 -1.409
H 2.008 -4.189 -1.351
C 1.260 -1.182 0.071
H -2.170 1.888 0.556
C 0.729 0.195 -0.230
C -1.979 3.597 -1.324
H -1.209 -1.333 -0.986
H 1.662 1.046 1.244
N 2.358 -2.872 3.041
N 2.037 -1.654 3.426
H -2.235 -1.223 0.449
H -0.658 0.285 1.382
H 2.135 -1.378 4.388
H 2.613 -4.814 0.971
H -1.670 4.211 -2.169
C -1.720 -0.641 -0.311
N 1.590 -0.802 2.521
O 1.590 1.196 0.295
H -0.458 3.663 0.272
H -1.290 0.997 -2.181
H 0.741 0.339 -1.312
O -2.719 0.092 -1.042
C -0.696 0.381 0.296
C 1.614 -1.546 1.395
H -2.976 2.470 -2.766
C -0.760 3.022 -0.553
C 1.426 -2.164 -0.872
H 1.188 -1.945 -1.905
N -2.796 2.426 -1.775
H -2.585 4.219 -0.665
C 2.096 -2.834 1.718
H 0.100 2.890 -1.209
C 1.907 -3.470 -0.551
C 2.245 -3.829 0.727
C -1.347 1.689 -0.137

Frequencies (harmonic, cm-1): 32, 44, 60, 81, 116, 142, 167, 191, 201, 228, 278, 313, 343, 392, 402, 428, 450, 489, 550, 566, 581, 600, 614, 622, 633, 662, 709, 716, 766, 771, 810, 824, 862, 877, 894, 918, 921, 930, 978, 988, 996, 999, 1023, 1033, 1049, 1061, 1070, 1104, 1133, 1149, 1168, 1181, 1190, 1192, 1213, 1219, 1236, 1240, 1250, 1260, 1278, 1300, 1307, 1318, 1327, 1348, 1359, 1367, 1392, 1406, 1415, 1429, 1431, 1442, 1460, 1465, 1498, 1504, 1517, 1530, 1549, 1621, 1663, 2886, 3026, 3032, 3046, 3054, 3070, 3076, 3088, 3118, 3131, 3174, 3197, 3221, 3571, 3654, 3773
Zero-point energy: 765.3 kJ/mol
Entropy at 298.15 K (vibrations below 60 cm^-1 counted as 60): 518.1 J/(mol K)
Rotational constants (GHz): 0.892, 0.219, 0.200

## CCc1cc(CN)cc(N)n1, C8H13N3

24
CCc1cc(CN)cc(N)n1
H -0.292 -0.794 3.191
N -1.249 -0.177 -3.505
H 0.047 -2.080 -0.115
C -0.074 -1.006 -0.062
H -0.415 3.614 -0.431
H 0.532 -1.075 -2.949
H -0.771 1.705 -1.947
N -0.092 0.977 1.278
C -0.384 1.677 0.186
H 2.558 -1.080 2.113
H -2.220 -0.145 -3.224
H -1.219 -0.618 -4.413
H -0.208 3.382 1.229
C 0.412 -1.088 2.413
N -0.593 3.032 0.368
C -0.368 -0.264 -1.210
H 1.944 0.307 3.013
C 0.057 -0.352 1.153
H 2.071 -1.272 3.799
H -0.867 -1.964 -2.374
C -0.475 -0.955 -2.544
H 0.302 -2.160 2.250
C -0.531 1.101 -1.085
C 1.834 -0.766 2.865

Frequencies (harmonic, cm-1): 41, 52, 127, 159, 197, 211, 222, 262, 295, 321, 375, 396, 489, 534, 537, 560, 596, 638, 693, 769, 796, 837, 864, 886, 913, 972, 1001, 1012, 1040, 1079, 1093, 1106, 1132, 1175, 1181, 1246, 1274, 1294, 1334, 1344, 1399, 1407, 1436, 1476, 1488, 1500, 1504, 1508, 1518, 1620, 1642, 1658, 1667, 2996, 3040, 3050, 3059, 3094, 3116, 3130, 3180, 3206, 3507, 3580, 3596, 3698
Zero-point energy: 545.0 kJ/mol
Entropy at 298.15 K (vibrations below 60 cm^-1 counted as 60): 435.8 J/(mol K)
Rotational constants (GHz): 1.637, 0.750, 0.539

## CC(=O)c1nccn1C=O, C6H6N2O2

16
CC(=O)c1nccn1C=O
C -1.688 -0.382 -1.580
C 2.567 -0.529 0.241
O 1.165 -1.111 -1.605
H -1.302 1.616 2.509
C 0.113 0.050 0.152
H -2.976 0.968 0.409
N 0.186 0.632 1.325
C -1.082 1.093 1.597
C 1.273 -0.584 -0.514
H -0.931 -0.879 -2.186
H 2.455 -1.026 1.203
C -1.931 0.787 0.576
N -1.173 0.116 -0.360
H 2.831 0.505 0.452
O -2.844 -0.243 -1.866
H 3.336 -1.012 -0.352

Frequencies (harmonic, cm-1): 47, 100, 138, 159, 193, 248, 252, 368, 429, 552, 598, 635, 642, 717, 801, 824, 903, 924, 968, 1048, 1049, 1084, 1113, 1155, 1248, 1294, 1368, 1397, 1432, 1454, 1466, 1474, 1485, 1560, 1744, 1785, 3062, 3128, 3136, 3175, 3268, 3299
Zero-point energy: 309.4 kJ/mol
Entropy at 298.15 K (vibrations below 60 cm^-1 counted as 60): 395.0 J/(mol K)
Rotational constants (GHz): 2.106, 1.245, 0.786

## Cc1[nH]c(Oc2c[nH]nn2)c(N)c1NNC(F)F, C8H11F2N7O

29
Cc1[nH]c(Oc2c[nH]nn2)c(N)c1NNC(F)F
H -1.104 1.087 1.523
N 1.507 -1.770 -0.823
F -1.781 -0.227 -3.198
N 0.113 -0.701 5.194
H 0.295 -0.787 6.177
H 0.555 -1.263 -2.959
H -2.151 2.505 -0.847
C -1.063 2.581 -0.866
F -0.908 -1.101 -4.980
H -0.755 2.842 -1.874
C 0.481 -1.530 4.190
H 1.041 -2.434 4.330
C 0.424 0.483 -1.201
O -0.002 -1.375 1.817
C -0.429 1.291 -0.493
H 1.380 -2.553 -0.198
C 0.758 -0.649 -0.387
H -0.742 0.847 -4.509
C -0.037 -0.908 3.082
C 0.086 -0.469 0.787
H -0.767 3.388 -0.195
N -0.672 0.226 3.456
N 0.843 0.707 -2.541
H 2.496 -1.568 -0.867
H 1.841 0.843 -2.602
N -0.570 0.354 4.754
N -0.659 0.680 0.716
N 0.530 -0.363 -3.433
C -0.710 -0.137 -4.052

Frequencies (harmonic, cm-1): 21, 26, 36, 50, 56, 95, 116, 130, 167, 179, 212, 219, 232, 264, 300, 340, 354, 372, 420, 488, 536, 563, 576, 582, 594, 627, 636, 663, 688, 699, 721, 725, 763, 784, 830, 859, 903, 942, 984, 1004, 1034, 1050, 1067, 1071, 1114, 1137, 1142, 1150, 1226, 1237, 1258, 1268, 1277, 1346, 1352, 1370, 1373, 1390, 1414, 1470, 1481, 1496, 1502, 1511, 1517, 1522, 1618, 1630, 1652, 1704, 3036, 3096, 3144, 3150, 3306, 3457, 3510, 3551, 3600, 3618, 3670
Zero-point energy: 575.9 kJ/mol
Entropy at 298.15 K (vibrations below 60 cm^-1 counted as 60): 559.7 J/(mol K)
Rotational constants (GHz): 1.041, 0.190, 0.176

## O=C(/C=C\CCO)OCBr, C6H9BrO3

19
O=C(/C=C\CCO)OCBr
C -0.903 0.358 -0.915
O -1.175 1.389 2.853
Br 3.326 0.586 -2.719
H -1.958 -0.915 1.982
H -1.331 0.952 -1.707
C 0.376 -0.293 -1.233
H -0.446 -1.361 1.169
C 1.867 -0.672 -2.993
H 0.030 -0.250 3.275
H 2.133 -1.566 -2.442
H -2.456 0.800 0.374
O 1.115 -0.880 -0.486
H 1.795 -0.828 -4.060
C -0.304 0.349 2.425
H 0.574 0.756 1.918
C -1.531 0.248 0.264
C -1.081 -0.530 1.461
H -0.678 1.997 3.401
O 0.649 -0.141 -2.566

Frequencies (harmonic, cm-1): 16, 35, 61, 73, 110, 185, 207, 258, 300, 329, 381, 411, 499, 548, 649, 718, 727, 831, 853, 874, 931, 980, 1016, 1051, 1082, 1093, 1103, 1168, 1206, 1253, 1271, 1290, 1319, 1334, 1366, 1440, 1451, 1478, 1486, 1531, 1692, 1791, 3022, 3058, 3076, 3132, 3139, 3176, 3212, 3221, 3862
Zero-point energy: 390.6 kJ/mol
Entropy at 298.15 K (vibrations below 60 cm^-1 counted as 60): 453.9 J/(mol K)
Rotational constants (GHz): 2.083, 0.334, 0.311

## CO/C(CSC)=N/CC(F)F, C6H11F2NOS

22
CO/C(CSC)=N/CC(F)F
H 1.720 -2.327 2.141
H -1.340 1.457 -0.742
F -3.833 1.549 -0.058
O 0.963 -1.412 0.522
N -0.633 0.173 0.832
H -1.532 2.036 0.911
C 0.103 -0.492 0.042
S 1.147 1.025 -2.022
H 1.231 -0.629 2.426
C -1.550 1.146 0.283
C -2.950 0.591 0.326
H 2.634 0.706 -0.144
H -0.005 -1.885 2.295
H 3.130 -0.263 -1.552
H -3.242 0.219 1.306
C 2.728 0.694 -1.227
F -3.068 -0.437 -0.561
C 0.972 -1.568 1.941
H 0.685 -1.326 -1.821
H -0.774 -0.331 -1.906
C 0.213 -0.417 -1.456
H 3.400 1.490 -1.536

Frequencies (harmonic, cm-1): 34, 40, 62, 74, 89, 138, 187, 191, 210, 246, 288, 297, 355, 414, 478, 504, 562, 601, 701, 731, 795, 846, 876, 914, 980, 998, 1063, 1112, 1117, 1127, 1155, 1184, 1188, 1228, 1252, 1274, 1330, 1351, 1363, 1402, 1438, 1466, 1475, 1481, 1487, 1490, 1508, 1514, 1730, 3048, 3052, 3058, 3084, 3104, 3120, 3138, 3139, 3145, 3149, 3172
Zero-point energy: 457.9 kJ/mol
Entropy at 298.15 K (vibrations below 60 cm^-1 counted as 60): 478.6 J/(mol K)
Rotational constants (GHz): 1.226, 0.577, 0.448